## Enthalpies of homolysis, calculated (gas phase, 298.15 K, from a machine-learned potential, ±0.5 kcal/mol)

### O=CC=COC[SiH3]

{"bond": "C-H", "radicals_formed": "O=C[C]=COC[SiH3] + [H]", "enthalpy_of_homolysis_kcal_per_mol": 114.1}
{"bond": "C-H", "radicals_formed": "O=CC=[C]OC[SiH3] + [H]", "enthalpy_of_homolysis_kcal_per_mol": 111.0}
{"bond": "C-C", "radicals_formed": "[CH]=O + [CH]=COC[SiH3]", "enthalpy_of_homolysis_kcal_per_mol": 102.2}
{"bond": "C-O", "radicals_formed": "[CH]=CC=O + [O]C[SiH3]", "enthalpy_of_homolysis_kcal_per_mol": 97.1}
{"bond": "C-H", "radicals_formed": "O=CC=CO[CH][SiH3] + [H]", "enthalpy_of_homolysis_kcal_per_mol": 93.9}
{"bond": "Si-H", "radicals_formed": "O=CC=COC[SiH2] + [H]", "enthalpy_of_homolysis_kcal_per_mol": 92.9}
{"bond": "C-H", "radicals_formed": "O=[C]C=COC[SiH3] + [H]", "enthalpy_of_homolysis_kcal_per_mol": 89.7}
{"bond": "C-Si", "radicals_formed": "[CH2]OC=CC=O + [SiH3]", "enthalpy_of_homolysis_kcal_per_mol": 81.6}
{"bond": "C-O", "radicals_formed": "[O]C=CC=O + [CH2][SiH3]", "enthalpy_of_homolysis_kcal_per_mol": 61.7}

### O=[N+]([O-])COC=CCCl

{"bond": "C-H", "radicals_formed": "O=[N+]([O-])COC=[C]CCl + [H]", "enthalpy_of_homolysis_kcal_per_mol": 111.4}
{"bond": "C-H", "radicals_formed": "O=[N+]([O-])CO[C]=CCCl + [H]", "enthalpy_of_homolysis_kcal_per_mol": 110.6}
{"bond": "C-O", "radicals_formed": "[O]C[N+](=O)[O-] + [CH]=CCCl", "enthalpy_of_homolysis_kcal_per_mol": 100.0}
{"bond": "C-C", "radicals_formed": "[CH]=COC[N+](=O)[O-] + [CH2]Cl", "enthalpy_of_homolysis_kcal_per_mol": 99.9}
{"bond": "C-H", "radicals_formed": "O=[N+]([O-])[CH]OC=CCCl + [H]", "enthalpy_of_homolysis_kcal_per_mol": 95.8}
{"bond": "C-H", "radicals_formed": "O=[N+]([O-])COC=C[CH]Cl + [H]", "enthalpy_of_homolysis_kcal_per_mol": 84.3}
{"bond": "C-Cl", "radicals_formed": "[CH2]C=COC[N+](=O)[O-] + [Cl]", "enthalpy_of_homolysis_kcal_per_mol": 68.8}
{"bond": "C-O", "radicals_formed": "[CH2][N+](=O)[O-] + [O]C=CCCl", "enthalpy_of_homolysis_kcal_per_mol": 62.1}
{"bond": "C-N", "radicals_formed": "O=[N+][O-] + [CH2]OC=CCCl", "enthalpy_of_homolysis_kcal_per_mol": 57.6}

### O=[N+]([O-])COC=Cc1ccc(C(F)(F)F)cc1

{"bond": "C-F", "radicals_formed": "O=[N+]([O-])COC=Cc1ccc([C](F)F)cc1 + [F]", "enthalpy_of_homolysis_kcal_per_mol": 117.7}
{"bond": "C-C", "radicals_formed": "[CH]=COC[N+](=O)[O-] + FC(F)(F)c1cc[c]cc1", "enthalpy_of_homolysis_kcal_per_mol": 117.0}
{"bond": "C-H", "radicals_formed": "O=[N+]([O-])COC=Cc1c[c]c(C(F)(F)F)cc1 + [H]", "enthalpy_of_homolysis_kcal_per_mol": 114.1}
{"bond": "C-H", "radicals_formed": "O=[N+]([O-])COC=Cc1[c]cc(C(F)(F)F)cc1 + [H]", "enthalpy_of_homolysis_kcal_per_mol": 112.9}
{"bond": "C-C", "radicals_formed": "O=[N+]([O-])COC=Cc1cc[c]cc1 + F[C](F)F", "enthalpy_of_homolysis_kcal_per_mol": 110.9}
{"bond": "C-H", "radicals_formed": "O=[N+]([O-])CO[C]=Cc1ccc(C(F)(F)F)cc1 + [H]", "enthalpy_of_homolysis_kcal_per_mol": 110.4}
{"bond": "C-H", "radicals_formed": "O=[N+]([O-])COC=[C]c1ccc(C(F)(F)F)cc1 + [H]", "enthalpy_of_homolysis_kcal_per_mol": 103.4}
{"bond": "C-O", "radicals_formed": "[O]C[N+](=O)[O-] + [CH]=Cc1ccc(C(F)(F)F)cc1", "enthalpy_of_homolysis_kcal_per_mol": 98.9}
{"bond": "C-H", "radicals_formed": "O=[N+]([O-])[CH]OC=Cc1ccc(C(F)(F)F)cc1 + [H]", "enthalpy_of_homolysis_kcal_per_mol": 94.9}
{"bond": "C-N", "radicals_formed": "O=[N+][O-] + [CH2]OC=Cc1ccc(C(F)(F)F)cc1", "enthalpy_of_homolysis_kcal_per_mol": 56.8}
{"bond": "C-O", "radicals_formed": "[CH2][N+](=O)[O-] + [O]C=Cc1ccc(C(F)(F)F)cc1", "enthalpy_of_homolysis_kcal_per_mol": 55.8}